Vibrations (computed, gas phase, harmonic)

O=C[C@@H]1C[C@H]2CC[C@@H](CO)[C@@H](Cl)[C@@]2(OCS)[C@H]1Br, C12H18BrClO3S:

Harmonic vibrations (cm^-1): 27, 48, 58, 69, 79, 92, 112, 123, 147, 176, 179, 186, 218, 226, 232, 253, 287, 289, 306, 331, 337, 374, 400, 442, 493, 524, 541, 566, 600, 607, 697, 733, 762, 787, 814, 845, 849, 871, 902, 917, 926, 967, 989, 998, 1014, 1035, 1057, 1072, 1081, 1095, 1100, 1103, 1133, 1153, 1160, 1177, 1201, 1216, 1221, 1238, 1262, 1268, 1277, 1292, 1301, 1308, 1323, 1330, 1364, 1368, 1379, 1383, 1385, 1399, 1404, 1409, 1417, 1418, 1490, 1497, 1498, 1506, 1511, 1777, 2708, 2933, 3033, 3033, 3036, 3043, 3046, 3051, 3056, 3076, 3088, 3088, 3100, 3102, 3111, 3124, 3127, 3835
Zero-point energy: 182.4 kcal/mol
Entropy at 298.15 K (vibrations below 60 cm^-1 counted as 60): 598.4 J/(mol K)
Rotational constants (GHz): 0.309, 0.245, 0.214

O=C[C@@H]1C[C@@H]2CCCCC[C@H]2CCN[C@@H]1Cn1nncc1F, C16H25FN4O:

Harmonic vibrations (cm^-1): 14, 30, 34, 46, 51, 69, 79, 135, 154, 175, 184, 210, 234, 250, 258, 272, 292, 301, 348, 357, 370, 396, 405, 410, 453, 458, 504, 516, 547, 580, 624, 628, 665, 678, 692, 713, 757, 783, 805, 817, 827, 845, 858, 865, 872, 905, 921, 946, 979, 984, 988, 992, 1012, 1042, 1052, 1055, 1067, 1089, 1090, 1107, 1115, 1118, 1132, 1148, 1158, 1170, 1193, 1197, 1214, 1230, 1242, 1247, 1264, 1272, 1281, 1290, 1294, 1305, 1310, 1323, 1328, 1337, 1340, 1342, 1360, 1370, 1374, 1383, 1386, 1393, 1398, 1402, 1405, 1410, 1412, 1416, 1422, 1480, 1485, 1490, 1494, 1500, 1507, 1510, 1512, 1519, 1525, 1546, 1629, 1766, 2923, 2971, 3010, 3017, 3024, 3026, 3032, 3032, 3036, 3040, 3041, 3048, 3054, 3058, 3062, 3072, 3078, 3079, 3080, 3084, 3090, 3098, 3139, 3296, 3539
Zero-point energy: 256.8 kcal/mol
Entropy at 298.15 K (vibrations below 60 cm^-1 counted as 60): 612.8 J/(mol K)
Rotational constants (GHz): 0.434, 0.186, 0.150

O=C[C@@H]1C[C@@H]2CCCCC[C@H]2CCN[C@H]1Cn1nncc1F, C16H25FN4O:

Harmonic vibrations (cm^-1): 15, 33, 46, 54, 76, 92, 123, 136, 149, 178, 202, 236, 246, 259, 274, 280, 300, 307, 315, 345, 362, 369, 402, 441, 468, 498, 506, 515, 525, 556, 608, 667, 677, 699, 709, 721, 757, 794, 807, 818, 828, 846, 851, 874, 882, 888, 911, 935, 951, 977, 991, 1010, 1014, 1022, 1033, 1055, 1078, 1084, 1099, 1102, 1118, 1122, 1132, 1142, 1148, 1171, 1187, 1201, 1215, 1229, 1240, 1248, 1258, 1275, 1281, 1287, 1292, 1301, 1315, 1324, 1332, 1343, 1345, 1357, 1367, 1373, 1383, 1388, 1391, 1393, 1394, 1401, 1404, 1408, 1412, 1417, 1435, 1476, 1482, 1483, 1489, 1490, 1492, 1500, 1502, 1515, 1522, 1542, 1634, 1775, 2918, 2985, 2996, 3008, 3009, 3012, 3014, 3015, 3021, 3027, 3038, 3039, 3050, 3053, 3060, 3062, 3063, 3068, 3072, 3080, 3081, 3084, 3144, 3296, 3549
Zero-point energy: 256.8 kcal/mol
Entropy at 298.15 K (vibrations below 60 cm^-1 counted as 60): 602.8 J/(mol K)
Rotational constants (GHz): 0.573, 0.147, 0.125

O=C[C@@H]1C[C@@H]2CCCS[C@@H]2CCO1, C10H16O2S:

Harmonic vibrations (cm^-1): 36, 86, 95, 140, 168, 184, 245, 270, 296, 326, 362, 371, 399, 446, 489, 536, 560, 610, 615, 697, 738, 800, 830, 847, 864, 901, 904, 917, 970, 984, 1024, 1028, 1063, 1072, 1095, 1098, 1118, 1127, 1163, 1192, 1201, 1224, 1261, 1265, 1285, 1296, 1302, 1318, 1339, 1357, 1359, 1368, 1379, 1390, 1392, 1403, 1416, 1418, 1471, 1472, 1485, 1497, 1498, 1519, 1780, 2931, 3008, 3018, 3023, 3024, 3027, 3033, 3035, 3036, 3056, 3069, 3081, 3084, 3096, 3100, 3107
Zero-point energy: 157.4 kcal/mol
Entropy at 298.15 K (vibrations below 60 cm^-1 counted as 60): 453.3 J/(mol K)
Rotational constants (GHz): 1.078, 0.540, 0.456

O=C[C@@H]1C[C@@H]2CCCS[C@H]2CCO1, C10H16O2S:

Harmonic vibrations (cm^-1): 52, 77, 95, 135, 159, 195, 200, 264, 295, 316, 344, 354, 375, 443, 450, 488, 524, 561, 635, 705, 772, 804, 832, 849, 891, 892, 930, 938, 948, 1010, 1031, 1056, 1072, 1091, 1097, 1113, 1125, 1141, 1161, 1188, 1207, 1222, 1241, 1265, 1284, 1295, 1301, 1318, 1330, 1336, 1354, 1383, 1392, 1393, 1396, 1399, 1408, 1422, 1470, 1475, 1486, 1493, 1495, 1517, 1784, 2952, 2985, 2999, 3003, 3008, 3024, 3029, 3031, 3036, 3036, 3066, 3072, 3079, 3089, 3102, 3104
Zero-point energy: 157.1 kcal/mol
Entropy at 298.15 K (vibrations below 60 cm^-1 counted as 60): 459.7 J/(mol K)
Rotational constants (GHz): 1.296, 0.451, 0.352

O=C[C@@H]1C[C@H]2CCCS[C@H]2CCO1, C10H16O2S:

Harmonic vibrations (cm^-1): 50, 93, 96, 127, 145, 228, 247, 263, 295, 338, 363, 388, 402, 433, 470, 558, 568, 599, 626, 697, 731, 808, 833, 845, 876, 895, 910, 937, 950, 982, 1018, 1025, 1054, 1072, 1092, 1108, 1119, 1127, 1172, 1186, 1195, 1217, 1252, 1262, 1287, 1299, 1309, 1321, 1343, 1347, 1358, 1378, 1382, 1391, 1394, 1407, 1416, 1423, 1471, 1472, 1484, 1495, 1498, 1517, 1784, 2955, 2961, 3006, 3017, 3024, 3033, 3034, 3036, 3037, 3054, 3075, 3081, 3084, 3097, 3103, 3107
Zero-point energy: 157.4 kcal/mol
Entropy at 298.15 K (vibrations below 60 cm^-1 counted as 60): 452.5 J/(mol K)
Rotational constants (GHz): 1.112, 0.572, 0.425